**Geometry, calculated (isolated molecules, Å, at the energy minimum)**

33
C9H16N2O5S
H 0.2997 0.5508 2.1949
C 0.7635 -2.0502 -0.0426
H 0.2069 0.5655 -2.0936
O 2.5547 0.9065 -0.5948
O -0.8141 2.6732 -0.9988
H 2.2139 0.0520 -0.9465
C 1.5695 1.5214 0.0611
H -2.0314 0.3381 -1.2944
C 0.0732 -0.0542 1.3178
O -1.5621 2.1754 1.0609
H -1.4980 4.3221 -1.9350
N -1.4193 -0.4690 -1.2281
C 0.8855 -2.1204 2.4970
H 2.0327 -0.9070 1.1786
H 1.5418 -2.8025 -0.1492
H -1.3792 4.4800 -0.1590
C -0.8292 1.9586 0.1358
H 0.7922 -1.6548 -2.0504
H 1.1879 -1.5446 3.3706
O 1.7438 2.5501 0.6552
H 1.5301 -2.9982 2.4324
H -0.1382 -2.4594 2.6455
C -0.0323 -0.0170 -1.2000
H -0.9611 -0.3876 1.4118
H -1.7657 -2.0502 -2.1922
H -2.7013 3.5370 -0.8721
C 0.9994 -1.2627 1.2484
S -0.8233 -3.0184 -0.0383
C -1.6609 3.8312 -0.9833
C 0.1907 0.8288 0.0659
N 0.8854 -1.1476 -1.1795
O -1.6154 -1.1401 -2.4767
H -0.2391 -4.2067 0.1588

Structure: COC(=O)[C@@]1(C(=O)O)C[C@@H](C)[C@@H](S)N[C@H]1NO

33
C9H16N2O5S
C -2.0856 -1.7331 -3.1944
C -0.5435 -0.7417 -1.7539
H 3.3691 1.0123 2.3688
C -0.3387 -1.8260 0.4465
H -0.1215 2.3792 3.8061
H 1.3168 0.9224 -0.7690
C 0.5971 1.3162 1.8393
S 0.9249 1.5707 3.6062
C -1.1738 0.5162 0.3415
C 3.0397 0.8547 1.3437
H 0.7263 2.2660 1.3186
N -0.7955 0.9000 1.6864
H 3.7276 0.1571 0.8664
H -1.7281 2.4094 0.1213
C 1.6156 0.3206 1.2785
H -2.3975 -0.7830 -3.6204
H -2.1668 0.0653 0.3870
O -2.0043 1.5372 -1.5976
N -1.1912 1.7531 -0.4362
H 1.9325 -0.7146 -0.5928
O -1.6149 -1.5327 -1.8571
O 0.5028 -2.7553 -0.0435
O -1.0793 -2.0429 1.3690
H 0.3478 -3.5610 0.4664
H -2.9284 -2.4082 -3.1080
H 3.1090 1.8079 0.8167
C -0.1917 -0.5043 -0.2921
H -1.3011 -2.1668 -3.8083
C 1.2420 0.0142 -0.1704
O 0.0478 -0.2727 -2.6917
H -0.9940 0.1334 2.3178
H -1.3910 1.7046 -2.3185
H 1.5479 -0.5982 1.8736

Structure: COC(=O)[C@@]1(C(=O)O)C[C@@H](C)[C@H](S)N[C@H]1NO

39
C10H22N3O2PS
C 1.3344 -2.3782 -2.6178
H -2.3438 1.4868 0.9569
H 2.0298 -3.0806 -3.0776
H 1.0871 -4.1907 0.6694
H 1.5166 -1.3900 -3.0363
C 0.9563 2.2058 0.3764
O -2.6426 2.9559 -1.0000
H -0.8620 5.1340 0.5634
H 2.8292 1.3032 0.8282
H -0.4502 1.2404 -0.9364
C -0.4711 1.8722 -0.0430
N -1.0239 -1.9852 -0.6391
H -1.7317 -0.6343 2.0041
H 0.1449 -1.8210 1.7424
S -1.3059 3.3267 -0.6484
N 0.2692 -1.4391 -0.3264
C 1.8399 0.9708 0.5089
C 0.1783 -0.9549 1.0603
H 2.2034 -0.7699 1.6788
H -0.9611 1.6240 2.0255
C -1.2926 1.2152 1.0693
P 1.6434 -2.3396 -0.8197
H -2.3658 4.4848 0.9203
H 1.4000 2.8717 -0.3634
H -1.1577 -2.8038 -0.0404
O -0.4504 3.9772 -1.5918
H 1.1197 0.3609 2.4556
H 1.9708 0.5162 -0.4736
N -1.4019 4.2900 0.6903
C 1.3658 -0.0965 1.4927
C -1.2281 -0.3105 1.0919
C -1.9205 -0.9401 -0.1388
H -2.0603 -0.1973 -0.9236
H 1.9941 -4.7304 -0.7364
H 0.3103 -2.6786 -2.8321
H 0.9187 2.7458 1.3261
C 1.1858 -4.0756 -0.4109
H 0.2637 -4.3930 -0.8991
H -2.8919 -1.3723 0.0941

Structure: CP(C)N1NC[C@@H]2C[C@@H](S(N)(=O)=O)CCC[C@@H]21